# Calculated reaction energies (gas phase, 298.15 K, from a machine-learned potential, ±0.02 eV)

reaction,reaction enthalpy (eV),Gibbs energy of reaction (eV)
O=[N+]([O-])c1cocc1S + ClCl (chlorine) = O=[N+]([O-])c1coc(Cl)c1S + Cl (hydrogen chloride),-1.123,-1.100
CC(C)C1C=COC1 + Cl (hydrogen chloride) = CC(C)C1COCC1Cl,-0.494,-0.025
CC(C)c1ccccc1 (isopropylbenzene) + O[N+](=O)[O-] (nitric acid) = CC(C)c1ccccc1[N+](=O)[O-] + O (water),-1.204,-1.134
O=C(O)C1OC1F + CN (methylamine) = CNC(=O)C1OC1F + O (water),-0.463,-0.434
CN=C(O)COC + ClCl (chlorine) = COCC(O)=NCCl + Cl (hydrogen chloride),-1.254,-1.210
C=C(Cl)C=CCOC + Cl (hydrogen chloride) = C=C(Cl)C(Cl)CCOC,-0.518,-0.042